**Molecules in contact (computed, gas phase, best geometry found, against the relaxed molecules far apart, from a machine-learned potential, ±0.004 eV)**

pair	binding energy (eV)	closest contact
Br[C@@H]1C=CC1 with acetonitrile, CC#N	0.189	H···N 2.82 Å
C#CCCC#C with toluene, Cc1ccccc1	0.226	H···H 2.59 Å
O=[N+]([O-])C[SiH3] with acetonitrile, CC#N	0.290	H···N 2.45 Å
C=CCOC=O with c1cnc[nH]1	0.295	O···H 1.98 Å

16
Br[C@@H]1C=CC1 and CC#N, binding energy 0.189 eV
Br 1.7113 -0.6922 -0.4526
C 0.7530 0.5542 0.7145
C 0.0118 1.6535 0.0215
C 0.7287 2.6177 0.6181
C 1.6425 1.6576 1.3535
H 0.1827 -0.0735 1.3899
H -0.8300 1.6273 -0.6516
H 0.6665 3.6958 0.6139
H 2.6739 1.6381 1.0089
H 1.6174 1.6926 2.4422
C -1.3713 -2.7651 -1.4693
C -1.8336 -1.6814 -0.6105
N -2.1926 -0.8197 0.0709
H -1.5586 -3.7214 -0.9888
H -1.8976 -2.7336 -2.4195
H -0.3041 -2.6500 -1.6410

16
O=[N+]([O-])C[SiH3] and CC#N, binding energy 0.290 eV
O 0.9295 -1.3675 0.8478
N 0.8523 -0.2662 0.3305
O 1.0330 -0.0458 -0.8630
C 0.4818 0.8949 1.1786
Si 1.2514 2.4903 0.5188
H 0.7680 0.6443 2.1958
H -0.6078 0.9359 1.1239
H 2.6904 2.2752 0.2976
H 1.0533 3.4978 1.5782
H 0.5824 2.9238 -0.7135
C -1.3129 -2.3776 -1.3381
C -1.9010 -1.2697 -0.5959
N -2.3403 -0.3810 -0.0020
H -2.0337 -2.7712 -2.0493
H -0.4298 -2.0220 -1.8631
H -1.0166 -3.1611 -0.6462